Bond dissociation enthalpies, calculated (isolated molecules, 298.15 K, machine-learned potential, ±1.8 kJ/mol):

CSNC(=S)NO:

bond: radicals formed; bond dissociation enthalpy (kJ/mol)
C-H: [CH2]SNC(=S)NO + hydrogen atom, [H]; 403.6
N-H: CS[N]C(=S)NO + hydrogen atom, [H]; 361.8
N-H: CSNC(=S)[N]O + hydrogen atom, [H]; 339.5
O-H: CSNC(=S)N[O] + hydrogen atom, [H]; 316.7
C-N: CSN[C]=S + [NH]O; 313.2
C-N: CS[NH] + ON[C]=S; 300.9
C-S: methyl radical, [CH3] + ONC(=S)N[S]; 260.7
N-S: C[S] + [NH]C(=S)NO; 260.1
N-O: CSNC([NH])=S + hydroxyl radical, [OH]; 228.7

CSNC(N)=S:

N-H: CSNC([NH])=S + hydrogen atom, [H]; 404.6
C-H: [CH2]SNC(N)=S + hydrogen atom, [H]; 402.3
C-N: CSN[C]=S + amino radical, [NH2]; 400.3
N-H: CS[N]C(N)=S + hydrogen atom, [H]; 355.7
C-N: CS[NH] + N[C]=S; 310.6
N-S: C[S] + [NH]C(N)=S; 258.4
C-S: methyl radical, [CH3] + NC(=S)N[S]; 257.0